Geometry and vibrations of CCO[C@@H]1[C@H](Br)[C@H]1NO, C5H10BrNO2 (calculated, gas phase, Å, at the energy minimum)

Harmonic vibrations (cm^-1): 48, 75, 100, 119, 181, 183, 236, 262, 301, 325, 354, 412, 497, 561, 741, 824, 850, 885, 925, 972, 999, 1058, 1070, 1097, 1110, 1148, 1175, 1178, 1191, 1236, 1245, 1309, 1331, 1367, 1403, 1432, 1471, 1492, 1497, 1509, 1530, 3004, 3051, 3054, 3117, 3132, 3138, 3145, 3210, 3492, 3835
Zero-point energy: 97.0 kcal/mol
Entropy at 298.15 K (vibrations below 60 cm^-1 counted as 60): 433.0 J/(mol K)
Rotational constants (GHz): 1.269, 0.769, 0.507

19
C5H10BrNO2
H -1.2270 2.5058 -1.9105
H 1.6947 -0.1789 1.7192
O 2.4288 -3.0684 0.3416
H -0.6951 -0.7213 1.2673
C -1.3995 1.4744 -0.0434
H 1.1869 -1.2747 -1.1243
H -2.4910 3.1344 -0.8438
C 0.9843 -1.3011 -0.0593
O -0.7923 0.2934 -0.5621
H -2.1636 1.1928 0.6889
C -2.0031 2.2285 -1.2002
H -0.6428 2.0764 0.4660
Br 2.1737 1.3782 -0.2036
H -2.7406 1.6141 -1.7127
H 0.4991 -3.2217 0.2091
N 1.1221 -2.5452 0.6366
C 1.3367 -0.0625 0.7089
H 2.8351 -3.1266 1.2088
C -0.1065 -0.3978 0.4138